# Tautomeric equilibria, computed (isolated molecules, 298.15 K, from a machine-learned potential, ±0.5 kcal/mol)

| tautomer A | tautomer B | ΔH (A to B) (kcal/mol) | ΔG (A to B) (kcal/mol) |
| --- | --- | --- | --- |
| CC(=O)Nc1cccnc1[N+](=O)[O-] | C=C(O)Nc1cccnc1[N+](=O)[O-] | 24.5 | 25.1 |
| NC(=O)c1cc(Cl)ccc1C1CC1 | N=C(O)c1cc(Cl)ccc1C1CC1 | 11.8 | 12.1 |
| ON=Cc1ccc(B(O)O)c(Cl)c1 | O=NCc1ccc(B(O)O)c(Cl)c1 | 16.2 | 15.4 |
| C=CC(OC(=O)CC1CO1)c1ccco1 | C=CC(OC(O)=CC1CO1)c1ccco1 | 21.1 | 21.4 |
| CSCOCC(C)=O | C=C(O)COCSC | 9.9 | 10.8 |
| CSCOCC(C)=O | CSCOC=C(C)O | 8.7 | 9.0 |
| CCCC(=O)Nc1cccc(C2CC2)c1 | CCCC(O)=Nc1cccc(C2CC2)c1 | 10.9 | 11.4 |
| CCCC(=O)Nc1cccc(C2CC2)c1 | CCC=C(O)Nc1cccc(C2CC2)c1 | 24.1 | 24.3 |
| CC(=O)ON=CCl | C=C(O)ON=CCl | 22.7 | 23.5 |
| COC(=O)C(N)Cl | COC(O)=C(N)Cl | 28.9 | 28.4 |
| COC(=O)C(N)Cl | COC(O)C(=N)Cl | 19.8 | 19.8 |
| CC(C)(C[N+](=O)[O-])C(=O)O | CC(C)(C=[N+]([O-])O)C(=O)O | 12.1 | 11.9 |
| CC(=O)OCC=CCC(F)(F)F | C=C(O)OCC=CCC(F)(F)F | 26.0 | 26.4 |
| CCC1COC(=O)C1NC(C)=O | C=C(O)NC1=C(O)OCC1CC | 49.8 | 49.7 |
| CCC1COC(=O)C1NC(C)=O | CCC1COC(O)=C1NC(C)=O | 20.4 | 20.8 |
| CCC1COC(=O)C1NC(C)=O | CCC1COC(=O)C1N=C(C)O | 10.9 | 12.1 |
| CCC1COC(=O)C1NC(C)=O | CCC1COC(O)=C1N=C(C)O | 35.8 | 36.0 |
| C=CC(C#CC)OC=COC(C)=O | C=CC(C#CC)OC=COC(=C)O | 27.1 | 27.5 |